## Bond strengths (computed, isolated molecules, 298.15 K, ±2 kJ/mol)

### C[Si](C)(C)C(O)CCF

| bond | radicals formed | bond dissociation enthalpy (kJ/mol) |
| --- | --- | --- |
| C-F | [CH2]CC(O)[Si](C)(C)C + fluorine atom ([F]) | 473.4 |
| C-H | [CH2][Si](C)(C)C(O)CCF + hydrogen atom ([H]) | 422.2 |
| C-H | C[Si](C)(C)C(O)C[CH]F + hydrogen atom ([H]) | 417.4 |
| C-H | C[Si](C)(C)C(O)[CH]CF + hydrogen atom ([H]) | 408.3 |
| O-H | C[Si](C)(C)C([O])CCF + hydrogen atom ([H]) | 395.1 |
| C-Si | methyl radical ([CH3]) + C[Si](C)C(O)CCF | 388.8 |
| C-C | [CH2]C(O)[Si](C)(C)C + [CH2]F | 375.5 |
| C-O | C[Si](C)(C)[CH]CCF + hydroxyl radical ([OH]) | 374.9 |
| C-H | C[Si](C)(C)[C](O)CCF + hydrogen atom ([H]) | 368.3 |
| C-C | C[Si](C)(C)[CH]O + [CH2]CF | 343.5 |
| C-Si | C[Si](C)C + O[CH]CCF | 339.3 |

### O=Cc1ccc2ccc(-c3ccccc3)cc2n1

| bond | radicals formed | bond dissociation enthalpy (kJ/mol) |
| --- | --- | --- |
| C-C | O=Cc1ccc2cc[c]cc2n1 + phenyl radical ([c]1ccccc1) | 495.6 |
| C-H | O=Cc1[c]cc2ccc(-c3ccccc3)cc2n1 + hydrogen atom ([H]) | 482.5 |
| C-H | O=Cc1ccc2ccc(-c3ccccc3)[c]c2n1 + hydrogen atom ([H]) | 481.1 |
| C-H | O=Cc1ccc2[c]cc(-c3ccccc3)cc2n1 + hydrogen atom ([H]) | 473.0 |
| C-H | O=Cc1ccc2ccc(-c3cc[c]cc3)cc2n1 + hydrogen atom ([H]) | 473.0 |
| C-H | O=Cc1ccc2ccc(-c3[c]cccc3)cc2n1 + hydrogen atom ([H]) | 471.6 |
| C-H | O=Cc1ccc2ccc(-c3c[c]ccc3)cc2n1 + hydrogen atom ([H]) | 471.6 |
| C-H | O=Cc1ccc2c[c]c(-c3ccccc3)cc2n1 + hydrogen atom ([H]) | 471.6 |
| C-H | O=Cc1c[c]c2ccc(-c3ccccc3)cc2n1 + hydrogen atom ([H]) | 470.9 |
| C-H | O=[C]c1ccc2ccc(-c3ccccc3)cc2n1 + hydrogen atom ([H]) | 390.9 |
| C-C | formyl radical ([CH]=O) + [c]1ccc2ccc(-c3ccccc3)cc2n1 | 389.8 |